Bond dissociation enthalpies, calculated (gas phase, 298.15 K, some bonds left out, ±1.9 kJ/mol)

CNC(=O)CS:

bond: radicals formed; bond dissociation enthalpy (kJ/mol)
N-H: C[N]C(=O)CS + [H] (hydrogen atom); 453
C-N: C[NH] + O=[C]CS; 410
C-N: [CH3] (methyl radical) + [NH]C(=O)CS; 404
C-H: [CH2]NC(=O)CS + [H] (hydrogen atom); 392
C-H: CNC(=O)[CH]S + [H] (hydrogen atom); 379
S-H: CNC(=O)C[S] + [H] (hydrogen atom); 363
C-C: CN[C]=O + [CH2]S; 343
C-S: [CH2]C(=O)NC + [SH] (sulfanyl radical); 300

C=CCC(C)COC:

C-H: [CH]=CCC(C)COC + [H] (hydrogen atom); 465
C-H: C=[C]CC(C)COC + [H] (hydrogen atom); 450
C-H: [CH2]C(CC=C)COC + [H] (hydrogen atom); 426
C-C: [CH]=C (vinyl radical) + [CH2]C(C)COC; 421
C-H: C=CC[C](C)COC + [H] (hydrogen atom); 411
C-H: [CH2]OCC(C)CC=C + [H] (hydrogen atom); 402
C-H: C=CCC(C)[CH]OC + [H] (hydrogen atom); 399
C-C: C=CC[CH]COC + [CH3] (methyl radical); 376
C-O: [CH2]C(C)CC=C + C[O] (methoxy radical); 361
C-H: C=C[CH]C(C)COC + [H] (hydrogen atom); 360
C-C: C=CC[CH]C + [CH2]OC; 359
C-O: C=CCC(C)C[O] + [CH3] (methyl radical); 349
C-C: [CH2]C=C (allyl radical) + C[CH]COC; 312

O=C1CC(CO)CN1O:

O-H: [O]CC1CC(=O)N(O)C1 + [H] (hydrogen atom); 441
C-H: O=C1C[C](CO)CN1O + [H] (hydrogen atom); 412
C-H: O=C1CC([CH]O)CN1O + [H] (hydrogen atom); 398
C-O: [CH2]C1CC(=O)N(O)C1 + [OH] (hydroxyl radical); 396
C-H: O=C1[CH]C(CO)CN1O + [H] (hydrogen atom); 396
C-H: O=C1CC(CO)[CH]N1O + [H] (hydrogen atom); 392
C-C: O=C1C[CH]CN1O + [CH2]O; 359
O-H: [O]N1CC(CO)CC1=O + [H] (hydrogen atom); 334
N-O: O=C1CC(CO)C[N]1 + [OH] (hydroxyl radical); 291

CCc1ccc(Cl)s1:

C-H: CCc1c[c]c(Cl)s1 + [H] (hydrogen atom); 489
C-H: CCc1[c]cc(Cl)s1 + [H] (hydrogen atom); 482
C-C: [CH2]C (ethyl radical) + Clc1cc[c]s1; 450
C-H: [CH2]Cc1ccc(Cl)s1 + [H] (hydrogen atom); 425
C-Cl: CCc1cc[c]s1 + [Cl] (chlorine atom); 410
C-H: C[CH]c1ccc(Cl)s1 + [H] (hydrogen atom); 350
C-C: [CH3] (methyl radical) + [CH2]c1ccc(Cl)s1; 312

O=Cc1ccc(O)o1:

C-H: O=Cc1c[c]c(O)o1 + [H] (hydrogen atom); 510
C-H: O=Cc1[c]cc(O)o1 + [H] (hydrogen atom); 502
C-O: O=Cc1cc[c]o1 + [OH] (hydroxyl radical); 500
C-H: O=[C]c1ccc(O)o1 + [H] (hydrogen atom); 379
O-H: [O]c1ccc(C=O)o1 + [H] (hydrogen atom); 288

C#CCCC(Br)SC:

C-H: [C]#CCCC(Br)SC + [H] (hydrogen atom); 558
C-C: [C]#C + [CH2]CC(Br)SC; 527
C-H: C#CC[CH]C(Br)SC + [H] (hydrogen atom); 411
C-H: C#CCCC(Br)S[CH2] + [H] (hydrogen atom); 399
C-H: C#CCC[C](Br)SC + [H] (hydrogen atom); 390
C-H: C#C[CH]CC(Br)SC + [H] (hydrogen atom); 377
C-C: C#CC[CH2] + CS[CH]Br; 356
C-C: C#C[CH2] + [CH2]C(Br)SC; 324
C-S: C#CCCC([S])Br + [CH3] (methyl radical); 317
C-S: C#CCC[CH]Br + C[S]; 303
C-Br: C#CCC[CH]SC + [Br] (bromine atom); 270